**Bonds broken and formed (calculated, gas phase, 298.15 K, bond dissociation enthalpies in kJ/mol, machine-learned potential, ±2 kJ/mol)**

OCC(Br)CCl + Cl → ClCl + CC(Br)CO: ΔH 114.3 kJ/mol
  broken: Cl-C in OCC(Br)CCl 342.5, Cl-H in Cl 431.1
  formed: Cl-Cl in ClCl 242.0, C-H in CC(Br)CO 417.3

N#Cc1nc(C(F)(F)F)c[nH]1 + [H][H] → FC(F)(F)c1c[nH]cn1 + C#N: ΔH -26.9 kJ/mol
  broken: C-C in N#Cc1nc(C(F)(F)F)c[nH]1 558.9, H-H in [H][H] 435.4
  formed: C-H in FC(F)(F)c1c[nH]cn1 492.9, C-H in C#N 528.3